**Calculated tautomers (gas phase, 298.15 K, ±0.016 eV)**

tautomer A: tautomer B, ΔH (A to B) (eV), ΔG (A to B) (eV), B at equilibrium (%)
- CC(=O)C=CN=[N+]=[N-]: C=C(O)C=CN=[N+]=[N-], 0.451, 0.477, <1
- COc1coc(N)c1: COC1=COC(=N)C1, 0.126, 0.138, <1
- Oc1ncccc1F: O=c1[nH]cccc1F, 0.009, 0.004, 46
- [N-]=[N+]=CC(=O)CC(F)F: [N-]=[N+]=CC(O)=CC(F)F, 0.652, 0.662, <1
- CCC#CCC(C)=O: CCC#CC=C(C)O, 0.117, 0.146, <1
- CCC#CCC(C)=O: C=C(O)CC#CCC, 0.489, 0.515, <1
- Oc1cccc(Cl)n1: O=c1cccc(Cl)[nH]1, 0.143, 0.135, <1
- N#CCCC(=N)O: N#CCCC(N)=O, -0.555, -0.594, >99
- N#CCCC(=N)O: N#CCC=C(N)O, 0.474, 0.477, <1
- [N-]=[N+]=NC(=O)C[N+](=O)[O-]: [N-]=[N+]=NC(O)=C[N+](=O)[O-], 0.252, 0.310, <1
- [N-]=[N+]=NC(=O)C[N+](=O)[O-]: [N-]=[N+]=NC(=O)C=[N+]([O-])O, 0.164, 0.222, <1
- [N-]=[N+]=NC(=O)C[N+](=O)[O-]: [N-]=[N+]=NC(O)=C=[N+]([O-])O, 2.387, 2.375, <1
- O=CCCCB(O)O: OC=CCCB(O)O, 0.464, 0.417, <1
- C=CCC#COC(C)=O: C=CCC#COC(=C)O, 1.109, 1.130, <1
- ON=COc1nnsn1: O=NCOc1nnsn1, 0.630, 0.641, <1
- c1cc(C2CO2)n[nH]1: c1cc(C2CO2)[nH]n1, 0.011, 0.018, 33